# Computed enthalpies of homolysis (gas phase, 298.15 K, some bonds left out, ±0.5 kcal/mol)

## O=CCNCBr

{"bond": "C-C", "radicals_formed": "[CH]=O + [CH2]NCBr", "enthalpy_of_homolysis_kcal_per_mol": 77.5}
{"bond": "C-N", "radicals_formed": "[CH2]C=O + [NH]CBr", "enthalpy_of_homolysis_kcal_per_mol": 80.8}
{"bond": "C-N", "radicals_formed": "[NH]CC=O + [CH2]Br", "enthalpy_of_homolysis_kcal_per_mol": 88.1}
{"bond": "C-Br", "radicals_formed": "[CH2]NCC=O + [Br]", "enthalpy_of_homolysis_kcal_per_mol": 68.4}
{"bond": "C-H", "radicals_formed": "O=[C]CNCBr + [H]", "enthalpy_of_homolysis_kcal_per_mol": 91.0}
{"bond": "C-H", "radicals_formed": "O=C[CH]NCBr + [H]", "enthalpy_of_homolysis_kcal_per_mol": 78.4}
{"bond": "N-H", "radicals_formed": "O=CC[N]CBr + [H]", "enthalpy_of_homolysis_kcal_per_mol": 100.8}
{"bond": "C-H", "radicals_formed": "O=CCN[CH]Br + [H]", "enthalpy_of_homolysis_kcal_per_mol": 96.7}

## CC(C)(C)CNCC(=O)O

{"bond": "C-C", "radicals_formed": "[CH3] + C[C](C)CNCC(=O)O", "enthalpy_of_homolysis_kcal_per_mol": 87.8}
{"bond": "C-C", "radicals_formed": "C[C](C)C + [CH2]NCC(=O)O", "enthalpy_of_homolysis_kcal_per_mol": 80.1}
{"bond": "C-N", "radicals_formed": "[CH2]C(C)(C)C + [NH]CC(=O)O", "enthalpy_of_homolysis_kcal_per_mol": 84.0}
{"bond": "C-N", "radicals_formed": "CC(C)(C)C[NH] + [CH2]C(=O)O", "enthalpy_of_homolysis_kcal_per_mol": 78.3}
{"bond": "C-C", "radicals_formed": "[CH2]NCC(C)(C)C + O=[C]O", "enthalpy_of_homolysis_kcal_per_mol": 85.4}
{"bond": "C-O", "radicals_formed": "CC(C)(C)CNC[C]=O + [OH]", "enthalpy_of_homolysis_kcal_per_mol": 108.7}
{"bond": "C-H", "radicals_formed": "[CH2]C(C)(C)CNCC(=O)O + [H]", "enthalpy_of_homolysis_kcal_per_mol": 101.7}
{"bond": "C-H", "radicals_formed": "CC(C)(C)[CH]NCC(=O)O + [H]", "enthalpy_of_homolysis_kcal_per_mol": 93.0}
{"bond": "N-H", "radicals_formed": "CC(C)(C)C[N]CC(=O)O + [H]", "enthalpy_of_homolysis_kcal_per_mol": 94.2}
{"bond": "C-H", "radicals_formed": "CC(C)(C)CN[CH]C(=O)O + [H]", "enthalpy_of_homolysis_kcal_per_mol": 79.6}

## CS(=O)(=O)CC=CC1CO1

{"bond": "C-S", "radicals_formed": "[CH3] + O=[S](=O)CC=CC1CO1", "enthalpy_of_homolysis_kcal_per_mol": 72.0}
{"bond": "C-S", "radicals_formed": "C[S](=O)=O + [CH2]C=CC1CO1", "enthalpy_of_homolysis_kcal_per_mol": 56.3}
{"bond": "C-C", "radicals_formed": "[CH2]S(C)(=O)=O + [CH]=CC1CO1", "enthalpy_of_homolysis_kcal_per_mol": 104.9}
{"bond": "C-C", "radicals_formed": "[CH]=CCS(C)(=O)=O + [CH]1CO1", "enthalpy_of_homolysis_kcal_per_mol": 107.5}
{"bond": "C-H", "radicals_formed": "[CH2]S(=O)(=O)CC=CC1CO1 + [H]", "enthalpy_of_homolysis_kcal_per_mol": 104.5}
{"bond": "C-H", "radicals_formed": "CS(=O)(=O)[CH]C=CC1CO1 + [H]", "enthalpy_of_homolysis_kcal_per_mol": 86.6}
{"bond": "C-H", "radicals_formed": "CS(=O)(=O)C[C]=CC1CO1 + [H]", "enthalpy_of_homolysis_kcal_per_mol": 110.2}
{"bond": "C-H", "radicals_formed": "CS(=O)(=O)CC=[C]C1CO1 + [H]", "enthalpy_of_homolysis_kcal_per_mol": 108.2}
{"bond": "C-H", "radicals_formed": "CS(=O)(=O)CC=C[C]1CO1 + [H]", "enthalpy_of_homolysis_kcal_per_mol": 90.9}
{"bond": "C-H", "radicals_formed": "CS(=O)(=O)CC=CC1[CH]O1 + [H]", "enthalpy_of_homolysis_kcal_per_mol": 104.6}